Computed proton affinities (gas phase, 298.15 K, from a machine-learned potential, ±2 kJ/mol)

NC(=O)C1=CC2C=CCC1C2

ion formed: atom, proton affinity (kJ/mol)
NC(=[OH+])C1=CC2C=CCC1C2: O, 907

C=Cc1nc(C(=O)O)cs1

C=Cc1[nH+]c(C(=O)O)cs1: N, 910
C=Cc1nc(C(O)=[OH+])cs1: O, 853
C=Cc1nc(C(=O)[OH2+])cs1: O, 769

COc1ccc(C(C)(O)C#N)cc1

COc1ccc(C(C)(O)C#[NH+])cc1: N, 811
C[OH+]c1ccc(C(C)(O)C#N)cc1: O, 769

COC(=O)C1CCCCC1Cl

COC(=[OH+])C1CCCCC1Cl: O, 856
C[OH+]C(=O)C1CCCCC1Cl: O, 786